Conformers, calculated (gas phase, atoms numbered as in the SMILES, hydrogens last, from a machine-learned potential, ±0.1 kcal/mol)

CO[C@@]1(Cc2ccncn2)[C@@H](/C=N\O)CC[C@@H]2CCNC[C@@H]21

| conformer | shape | relative energy (kcal/mol) |
| --- | --- | --- |
| 1 | C1-O2-C3-C4 -50°; O2-C3-C4-C5 -61°; C3-C4-C5-C6 28°; C3-C11-C12-N13 -127°; C12-N13-O14-H33 180° | 0.00 |
| 2 | C1-O2-C3-C4 177°; O2-C3-C4-C5 70°; C3-C4-C5-C6 -79°; C3-C11-C12-N13 -156°; C12-N13-O14-H33 177° | 0.11 |
| 3 | C1-O2-C3-C4 -68°; O2-C3-C4-C5 -63°; C3-C4-C5-C6 62°; C3-C11-C12-N13 117°; C12-N13-O14-H33 179° | 1.81 |
| 4 | C1-O2-C3-C4 -72°; O2-C3-C4-C5 -178°; C3-C4-C5-C6 122°; C3-C11-C12-N13 -159°; C12-N13-O14-H33 178° | 3.06 |
| 5 | C1-O2-C3-C4 -66°; O2-C3-C4-C5 -54°; C3-C4-C5-C6 58°; C3-C11-C12-N13 -157°; C12-N13-O14-H33 179° | 3.84 |

CO[C@@]1(Cc2ccncn2)[C@@H]2CNCC[C@@H]2CC[C@@H]1/C=N\O

| conformer | shape | relative energy (kcal/mol) |
| --- | --- | --- |
| 1 | C1-O2-C3-C4 66°; O2-C3-C4-C5 50°; C3-C4-C5-C6 95°; C18-C19-C20-N21 139°; C20-N21-O22-H46 -177°; O2 on C3 axial; C4 on C3 equatorial; C12 on C11 axial; C15 on C16 equatorial; C20 on C19 axial; C3 on C11 equatorial; C17 on C16 axial | 0.00 |
| 2 | C1-O2-C3-C4 -87°; O2-C3-C4-C5 61°; C3-C4-C5-C6 -107°; C18-C19-C20-N21 134°; C20-N21-O22-H46 -177°; O2 on C3 axial; C4 on C3 equatorial; C12 on C11 axial; C15 on C16 equatorial; C20 on C19 axial; C3 on C11 equatorial; C17 on C16 axial | 0.82 |
| 3 | C1-O2-C3-C4 -70°; O2-C3-C4-C5 -60°; C3-C4-C5-C6 73°; C18-C19-C20-N21 75°; C20-N21-O22-H46 177°; O2 on C3 axial; C4 on C3 equatorial; C12 on C11 axial; C15 on C16 equatorial; C20 on C19 axial; C3 on C11 equatorial; C17 on C16 axial | 1.23 |
| 4 | C1-O2-C3-C4 -62°; O2-C3-C4-C5 -33°; C3-C4-C5-C6 143°; C18-C19-C20-N21 144°; C20-N21-O22-H46 -176°; O2 on C3 axial; C4 on C3 equatorial; C12 on C11 axial; C15 on C16 equatorial; C20 on C19 axial; C3 on C11 equatorial; C17 on C16 axial | 3.72 |
| 5 | C1-O2-C3-C4 62°; O2-C3-C4-C5 50°; C3-C4-C5-C6 78°; C18-C19-C20-N21 138°; C20-N21-O22-H46 -178° | 3.83 |

CO[C@@]1(Cc2ccncn2)[C@H](/C=N/O)CC[C@@H]2CCNC[C@H]21

| conformer | shape | relative energy (kcal/mol) |
| --- | --- | --- |
| 1 | C1-O2-C3-C4 -62°; O2-C3-C4-C5 104°; C3-C4-C5-C6 131°; C3-C11-C12-N13 -7°; C12-N13-O14-H33 178°; O2 on C3 axial; C4 on C3 equatorial; C12 on C11 axial; C18 on C17 equatorial; C21 on C22 equatorial; C16 on C17 equatorial; C3 on C22 equatorial | 0.00 |
| 2 | C1-O2-C3-C4 -66°; O2-C3-C4-C5 -172°; C3-C4-C5-C6 -113°; C3-C11-C12-N13 130°; C12-N13-O14-H33 -178° | 3.60 |
| 3 | C1-O2-C3-C4 -143°; O2-C3-C4-C5 65°; C3-C4-C5-C6 -85°; C3-C11-C12-N13 -40°; C12-N13-O14-H33 -178°; O2 on C3 axial; C4 on C3 equatorial; C12 on C11 axial; C18 on C17 equatorial; C21 on C22 equatorial; C16 on C17 equatorial; C3 on C22 equatorial | 3.77 |
| 4 | C1-O2-C3-C4 63°; O2-C3-C4-C5 164°; C3-C4-C5-C6 64°; C3-C11-C12-N13 126°; C12-N13-O14-H33 177°; O2 on C3 axial; C4 on C3 equatorial; C12 on C11 axial; C18 on C17 equatorial; C21 on C22 equatorial; C16 on C17 equatorial; C3 on C22 equatorial | 4.39 |
| 5 | C1-O2-C3-C4 -68°; O2-C3-C4-C5 -54°; C3-C4-C5-C6 69°; C3-C11-C12-N13 119°; C12-N13-O14-H33 180° | 4.50 |

CO[C@@]1(Cl)[C@@H](C(=O)O)CCC[C@@H]1C

| conformer | shape | relative energy (kcal/mol) |
| --- | --- | --- |
| 1 | C1-O2-C3-Cl4 -63°; C3-C5-C6-O7 54°; C5-C6-O8-H18 -177°; O2 on C3 equatorial; Cl4 on C3 axial; C6 on C5 axial; C13 on C12 equatorial | 0.00 |
| 2 | C1-O2-C3-Cl4 -60°; C3-C5-C6-O7 -117°; C5-C6-O8-H18 180°; O2 on C3 equatorial; Cl4 on C3 axial; C6 on C5 axial; C13 on C12 equatorial | 0.86 |
| 3 | C1-O2-C3-Cl4 -59°; C3-C5-C6-O7 160°; C5-C6-O8-H18 2°; O2 on C3 equatorial; Cl4 on C3 axial; C6 on C5 axial; C13 on C12 equatorial; hydrogen bond O8-H···O2 1.77 Å | 1.78 |
| 4 | C1-O2-C3-Cl4 66°; C3-C5-C6-O7 -145°; C5-C6-O8-H18 -7°; O2 on C3 axial; Cl4 on C3 equatorial; C6 on C5 equatorial; C13 on C12 axial; hydrogen bond O8-H···O2 1.80 Å | 1.98 |

CO[C@@]1(Cl)C[C@@H](NCc2nocc2C(F)F)C[C@@H]1CCO

| conformer | shape | relative energy (kcal/mol) |
| --- | --- | --- |
| 1 | C1-O2-C3-Cl4 -69°; C5-C6-N7-C8 -71°; C6-N7-C8-C9 87°; N7-C8-C9-N10 -126°; C12-C13-C14-F15 -5° | 0.00 |
| 2 | C1-O2-C3-Cl4 -69°; C5-C6-N7-C8 -174°; C6-N7-C8-C9 175°; N7-C8-C9-N10 124°; C12-C13-C14-F15 122° | 1.14 |
| 3 | C1-O2-C3-Cl4 -68°; C5-C6-N7-C8 52°; C6-N7-C8-C9 164°; N7-C8-C9-N10 122°; C12-C13-C14-F15 119° | 1.39 |
| 4 | C1-O2-C3-Cl4 -69°; C5-C6-N7-C8 -64°; C6-N7-C8-C9 -55°; N7-C8-C9-N10 103°; C12-C13-C14-F15 -7° | 1.58 |
| 5 | C1-O2-C3-Cl4 -68°; C5-C6-N7-C8 -161°; C6-N7-C8-C9 -79°; N7-C8-C9-N10 118°; C12-C13-C14-F15 138° | 2.63 |

CO[C@@]1(Cl)C[C@H](NCc2nocc2C(F)F)C[C@@H]1CCO

| conformer | shape | relative energy (kcal/mol) |
| --- | --- | --- |
| 1 | C1-O2-C3-Cl4 -69°; C5-C6-N7-C8 177°; C6-N7-C8-C9 -71°; N7-C8-C9-N10 144°; C12-C13-C14-F15 25°; hydrogen bond O21-H···O2 2.10 Å | 0.00 |
| 2 | C1-O2-C3-Cl4 -65°; C5-C6-N7-C8 74°; C6-N7-C8-C9 60°; N7-C8-C9-N10 -101°; C12-C13-C14-F15 7°; hydrogen bond O21-H···O2 2.08 Å | 2.15 |
| 3 | C1-O2-C3-Cl4 -69°; C5-C6-N7-C8 177°; C6-N7-C8-C9 -72°; N7-C8-C9-N10 124°; C12-C13-C14-F15 139° | 4.37 |
| 4 | C1-O2-C3-Cl4 68°; C5-C6-N7-C8 63°; C6-N7-C8-C9 172°; N7-C8-C9-N10 124°; C12-C13-C14-F15 123° | 4.48 |
| 5 | C1-O2-C3-Cl4 -64°; C5-C6-N7-C8 -61°; C6-N7-C8-C9 -97°; N7-C8-C9-N10 135°; C12-C13-C14-F15 5° | 5.02 |